Computed bonds broken and formed (isolated molecules, 298.15 K, bond dissociation enthalpies in kcal/mol, ±0.5 kcal/mol)

CN1CCOC(Br)C1 + CCl → CBr + CN1CCOC(Cl)C1; broken Br-C in CN1CCOC(Br)C1 70.3, C-Cl in CCl 83.6; formed Br-C in CBr 70.2, C-Cl in CN1CCOC(Cl)C1 84.4; ΔH 153.9 - 154.6 = -0.7 kcal/mol